Bonds broken and formed (computed, isolated molecules, 298.15 K, bond dissociation enthalpies in kJ/mol, ±2 kJ/mol)

COC(=O)C1CCC(F)C1 + CCl → C + COC(=O)C1CCC(F)C1Cl
Broken: H-C in COC(=O)C1CCC(F)C1 412, C-Cl in CCl 350
Formed: H-C in C 438, C-Cl in COC(=O)C1CCC(F)C1Cl 345
ΔH = 762 - 783 = -21 kJ/mol

COC(=O)C1CCC(N)C1 + Br → NC1CCC(Br)C1 + COC=O
Broken: C-C in COC(=O)C1CCC(N)C1 381, Br-H in Br 365
Formed: C-Br in NC1CCC(Br)C1 288, C-H in COC=O 416
ΔH = 746 - 704 = 42 kJ/mol